Geometry and vibrations, computed (gas phase, Å, at the energy minimum)

CSCC(=O)[C@@H](C(N)=O)[C@H]1C[C@H](C(C)C)O1, C11H19NO3S

35
CSCC(=O)[C@@H](C(N)=O)[C@H]1C[C@H](C(C)C)O1 C11H19NO3S
H -4.82 1.27 -0.56
O 2.23 0.07 3.40
H 0.43 1.86 0.71
H -0.86 0.46 2.87
H 4.43 -0.88 0.77
C -2.97 0.33 -2.41
C 3.39 -1.18 0.87
C 2.48 0.01 0.72
C 1.08 -0.11 1.30
H -2.08 0.45 -3.03
N -0.00 0.41 3.41
H 3.30 -2.07 -2.74
H 3.05 -0.49 -1.95
H -2.47 1.91 -1.03
C -1.58 0.11 -0.37
H -3.23 -0.73 -2.39
H 0.40 -0.42 -1.26
C 3.54 -1.46 -1.87
C 0.14 0.83 0.56
C -4.00 0.69 -0.14
H -3.79 0.86 -2.89
H -0.13 1.24 -1.59
C -2.74 0.85 -0.99
H -4.30 -0.35 -0.09
S 2.95 -2.37 -0.43
O -1.25 0.62 0.96
C -0.17 0.42 -0.88
O 2.82 0.99 0.08
H 0.00 0.59 4.40
C 1.17 0.14 2.81
H 4.62 -1.32 -1.82
H -1.81 -0.96 -0.30
H -3.82 1.04 0.88
H 0.73 -1.14 1.16
H 3.23 -1.67 1.83

Vibrational wavenumbers, cm⁻¹: 21, 35, 42, 52, 61, 89, 98, 124, 144, 152, 164, 203, 220, 229, 232, 250, 284, 337, 344, 361, 377, 390, 455, 472, 501, 552, 581, 618, 684, 724, 731, 754, 766, 858, 884, 895, 911, 928, 936, 955, 964, 984, 993, 998, 1018, 1024, 1050, 1098, 1120, 1133, 1153, 1185, 1197, 1202, 1224, 1236, 1263, 1266, 1279, 1315, 1319, 1333, 1355, 1363, 1389, 1402, 1405, 1419, 1427, 1461, 1473, 1490, 1495, 1498, 1499, 1512, 1520, 1628, 1745, 1759, 3015, 3029, 3030, 3035, 3038, 3046, 3081, 3083, 3100, 3102, 3106, 3118, 3125, 3139, 3143, 3148, 3157, 3546, 3709
Zero-point energy: 8.020 eV
Entropy at 298.15 K (vibrations below 60 cm^-1 counted as 60): 586.3 J/(mol K)
Rotational constants (GHz): 0.615, 0.301, 0.226

O=S(=O)(NC1CCCCC1)[C@@H]1C[C@@H]2CCCC[C@H]2N1, C14H26N2O2S

45
O=S(=O)(NC1CCCCC1)[C@@H]1C[C@@H]2CCCC[C@H]2N1 C14H26N2O2S
O -3.27 1.31 0.88
H 0.77 -2.54 -2.33
H 2.27 -4.09 -1.03
H 0.77 -4.77 0.78
H -0.70 4.08 0.58
H -1.35 -0.70 1.77
H -1.60 -0.99 -2.00
C 0.04 4.21 -0.22
C 1.68 -3.33 -0.52
C -1.84 -1.50 1.22
H 0.47 3.35 -2.14
H -1.32 -3.46 0.52
N -0.90 1.30 0.22
C -0.20 3.16 -1.31
H -1.22 3.22 -1.69
H -0.13 5.21 -0.63
H 1.63 0.64 0.18
H -0.92 1.84 1.07
C 0.46 -2.95 -1.37
H 0.94 -1.91 1.83
C 1.45 4.10 0.35
C -0.36 -1.95 -0.59
O -2.68 1.18 -1.54
C 1.47 1.64 -0.21
H 2.19 1.80 -1.02
C -2.42 -0.96 -0.10
H 1.07 2.49 1.73
C 1.30 -3.82 0.87
H 2.20 -4.02 1.45
N -1.64 -1.57 -1.17
H 2.32 -2.44 -0.42
S -2.42 0.84 -0.17
C 0.06 1.74 -0.80
H -2.61 -1.93 1.85
C 1.71 2.69 0.87
C -0.80 -2.53 0.75
H 0.28 -1.07 -0.38
H 0.09 -3.26 2.58
H 2.74 2.61 1.24
H 2.17 4.33 -0.44
H 1.59 4.83 1.14
H -0.16 -3.83 -1.57
H -0.03 1.05 -1.63
C 0.39 -2.84 1.62
H -3.49 -1.18 -0.22

Vibrational wavenumbers, cm⁻¹: 28, 32, 42, 66, 98, 110, 146, 196, 208, 225, 232, 274, 287, 294, 319, 327, 351, 368, 410, 432, 442, 458, 479, 496, 506, 521, 538, 580, 598, 629, 658, 734, 792, 799, 822, 826, 845, 852, 861, 881, 886, 888, 924, 936, 942, 954, 966, 981, 1030, 1046, 1051, 1064, 1068, 1075, 1084, 1102, 1112, 1124, 1131, 1134, 1143, 1160, 1172, 1177, 1184, 1208, 1233, 1262, 1266, 1277, 1294, 1296, 1300, 1305, 1314, 1330, 1332, 1341, 1343, 1353, 1361, 1373, 1375, 1379, 1384, 1384, 1389, 1396, 1398, 1408, 1416, 1448, 1458, 1480, 1490, 1491, 1492, 1495, 1497, 1500, 1503, 1507, 1515, 2957, 3011, 3013, 3017, 3018, 3021, 3024, 3026, 3029, 3031, 3033, 3058, 3069, 3073, 3076, 3077, 3079, 3080, 3081, 3083, 3085, 3086, 3112, 3130, 3544, 3586
Zero-point energy: 10.978 eV
Entropy at 298.15 K (vibrations below 60 cm^-1 counted as 60): 560.5 J/(mol K)
Rotational constants (GHz): 0.500, 0.254, 0.202

O=S(=O)(NC1CCCCC1)[C@@H]1C[C@H]2CCCC[C@@H]2N1, C14H26N2O2S

45
O=S(=O)(NC1CCCCC1)[C@@H]1C[C@H]2CCCC[C@@H]2N1 C14H26N2O2S
C 3.42 2.83 -1.45
H -2.00 -1.96 1.26
H -2.09 -2.01 -1.75
C -2.50 -1.74 0.32
C 1.76 1.95 0.22
C 2.23 2.99 1.24
C -3.32 -4.07 0.32
H 4.24 4.77 -0.95
O -0.33 -0.44 2.30
C 2.77 4.23 0.54
H 0.92 2.37 -0.35
H 1.40 3.23 1.90
C 2.87 1.59 -0.76
S -0.30 0.63 1.34
O -0.82 1.92 1.69
H 2.63 3.27 -2.07
C -1.04 -3.51 -0.68
H -2.92 -4.25 1.32
C -1.54 -2.09 -0.81
H -1.07 1.03 -0.80
C -1.13 0.14 -0.17
H -0.51 -3.62 0.27
H 3.12 4.95 1.28
H 3.68 1.10 -0.20
H -3.23 0.04 -0.68
H 0.31 -1.31 -0.30
H 1.95 4.71 -0.01
C -2.59 -0.23 0.17
H 1.87 0.31 1.55
N 1.26 0.72 0.86
H 3.02 2.54 1.84
H 4.74 3.47 0.12
H -2.96 0.29 1.05
N -0.53 -1.03 -0.80
H -4.19 -4.72 0.20
H 4.23 2.56 -2.12
C 3.89 3.87 -0.44
H -0.35 -3.76 -1.48
H -1.95 -5.47 -0.58
H 2.50 0.87 -1.48
H -4.46 -2.36 1.03
C -2.26 -4.44 -0.72
H -4.26 -2.41 -0.72
H -2.71 -4.38 -1.72
C -3.75 -2.60 0.23

Vibrational wavenumbers, cm⁻¹: 18, 28, 37, 50, 90, 112, 150, 189, 215, 231, 234, 255, 278, 292, 322, 328, 337, 355, 406, 430, 440, 443, 472, 479, 499, 511, 560, 569, 586, 606, 667, 732, 742, 800, 810, 816, 853, 857, 874, 879, 903, 908, 934, 941, 942, 955, 966, 974, 1014, 1053, 1065, 1071, 1077, 1088, 1093, 1095, 1119, 1122, 1128, 1138, 1153, 1172, 1178, 1187, 1205, 1222, 1236, 1259, 1264, 1272, 1286, 1292, 1297, 1302, 1316, 1330, 1331, 1336, 1343, 1355, 1371, 1372, 1374, 1379, 1382, 1387, 1390, 1391, 1399, 1404, 1420, 1453, 1462, 1488, 1490, 1492, 1493, 1494, 1497, 1499, 1500, 1508, 1512, 2969, 3006, 3012, 3014, 3018, 3020, 3024, 3024, 3027, 3028, 3036, 3044, 3050, 3060, 3076, 3078, 3079, 3080, 3081, 3084, 3086, 3087, 3102, 3118, 3528, 3558
Zero-point energy: 10.968 eV
Entropy at 298.15 K (vibrations below 60 cm^-1 counted as 60): 564.2 J/(mol K)
Rotational constants (GHz): 0.884, 0.163, 0.149

C=C(NN)N1[C@@H](NN)CC[C@@H]2c3nc[nH]c3O[C@@H]21, C10H17N7O

35
C=C(NN)N1[C@@H](NN)CC[C@@H]2c3nc[nH]c3O[C@@H]21 C10H17N7O
H -3.70 -0.80 1.47
H -0.07 -1.66 1.25
C -0.15 1.15 1.81
C -0.93 -1.04 0.97
H -1.10 -1.99 -2.36
C 2.57 0.16 -3.85
H 0.73 1.14 3.60
H -1.28 2.82 1.22
H -1.35 -0.83 2.93
C 0.08 0.72 -0.53
C 0.83 0.16 -2.64
C -0.66 -1.51 -1.48
H -2.51 -1.12 -0.47
H -2.79 0.57 1.49
N -0.50 0.35 0.70
H 3.93 0.66 -2.27
N 0.59 0.51 2.82
C -0.57 2.42 1.92
H -0.02 1.80 -0.68
N -1.84 -1.11 2.09
C 1.86 0.44 -1.81
N -3.00 -0.29 1.99
O 1.61 0.56 -0.50
C -1.57 -1.64 -0.27
N 1.27 -0.03 -3.92
H -0.20 3.06 2.70
H 3.26 0.13 -4.67
H 0.29 -2.01 -1.29
H 1.71 -1.05 2.34
H -1.80 -2.68 -0.05
H -1.30 0.45 -2.15
N 1.85 -0.06 2.46
N 2.99 0.45 -2.56
H 2.14 0.31 1.56
C -0.39 -0.04 -1.79

Vibrational wavenumbers, cm⁻¹: 46, 66, 85, 101, 122, 134, 157, 188, 218, 244, 268, 280, 287, 311, 320, 358, 381, 416, 444, 455, 485, 492, 555, 580, 622, 645, 656, 696, 706, 731, 743, 768, 775, 778, 803, 822, 828, 836, 892, 916, 939, 948, 956, 979, 1002, 1044, 1062, 1065, 1083, 1114, 1156, 1175, 1187, 1192, 1208, 1228, 1240, 1260, 1297, 1314, 1325, 1335, 1343, 1353, 1364, 1365, 1375, 1378, 1403, 1408, 1412, 1435, 1479, 1487, 1492, 1498, 1539, 1553, 1662, 1677, 1695, 1698, 3011, 3032, 3045, 3068, 3096, 3100, 3106, 3165, 3260, 3267, 3445, 3484, 3554, 3557, 3572, 3575, 3684
Zero-point energy: 8.056 eV
Entropy at 298.15 K (vibrations below 60 cm^-1 counted as 60): 526.4 J/(mol K)
Rotational constants (GHz): 0.785, 0.318, 0.264

C=C(NN)N1[C@@H](NN)CC[C@H]2c3nc[nH]c3O[C@@H]21, C10H17N7O

35
C=C(NN)N1[C@@H](NN)CC[C@H]2c3nc[nH]c3O[C@@H]21 C10H17N7O
C 1.11 0.85 -1.19
H 0.19 -3.49 -0.16
C -2.32 0.30 1.26
N -2.41 2.32 2.10
C -1.46 -0.60 0.42
H -2.00 -2.65 0.08
H -1.67 -0.42 -0.64
H 0.95 1.62 -3.15
H 0.23 -0.38 1.72
H 0.09 -1.55 -1.66
N 2.03 -2.06 -1.30
N 1.92 1.86 -0.67
C -1.60 1.41 1.50
H 2.31 -1.51 -2.09
H -2.17 3.24 2.43
H 2.47 3.17 -2.04
N 0.91 -0.18 -0.24
C 0.17 -2.49 0.25
C 0.77 -1.56 -0.80
H 0.90 3.31 -1.58
C 0.67 0.84 -2.46
C -1.27 -2.09 0.66
H 0.07 0.03 -2.83
C -3.63 1.68 2.20
H 3.07 -2.84 0.19
H 1.86 1.92 0.34
N 1.85 3.15 -1.24
H -4.47 2.16 2.67
N 3.11 -2.00 -0.37
H -1.44 -2.33 1.71
O -0.32 1.46 1.04
C -0.10 0.05 0.77
H 0.82 -2.49 1.13
H 2.98 -1.20 0.25
N -3.62 0.47 1.69

Vibrational wavenumbers, cm⁻¹: 41, 50, 58, 92, 109, 134, 172, 198, 212, 232, 255, 278, 316, 335, 352, 365, 386, 401, 453, 471, 490, 514, 530, 554, 620, 652, 657, 668, 686, 712, 740, 748, 778, 781, 810, 822, 837, 901, 909, 936, 940, 959, 972, 1003, 1028, 1047, 1061, 1063, 1081, 1104, 1150, 1168, 1177, 1187, 1220, 1230, 1254, 1260, 1278, 1315, 1325, 1328, 1336, 1342, 1361, 1368, 1369, 1392, 1403, 1416, 1422, 1447, 1477, 1497, 1514, 1515, 1528, 1560, 1647, 1672, 1684, 1696, 3002, 3018, 3031, 3057, 3064, 3105, 3123, 3190, 3268, 3278, 3432, 3436, 3532, 3552, 3571, 3608, 3683
Zero-point energy: 8.059 eV
Entropy at 298.15 K (vibrations below 60 cm^-1 counted as 60): 530.1 J/(mol K)
Rotational constants (GHz): 0.650, 0.344, 0.252